Calculated deprotonation enthalpies (isolated molecules, 298.15 K, ±0.6 kcal/mol)

COC(=O)c1cccc(NCC(C)=O)c1

ion formed: atom | deprotonation enthalpy (kcal/mol)
COC(=O)c1cccc(N[CH-]C(C)=O)c1: C | 351.8
COC(=O)c1cccc([N-]CC(C)=O)c1: N | 352.9
[CH2-]C(=O)CNc1cccc(C(=O)OC)c1: C | 354.4

COC1CCC(=O)C(N)C1

COC1C[CH-]C(=O)C(N)C1: C | 361.8
COC1CCC(=O)[C-](N)C1: C | 362.5
COC1CCC(=O)C([NH-])C1: N | 386.9